Geometry, calculated (gas phase, Å, at the energy minimum)

13
C4H5BrN2O
H 0.779 0.062 2.606
H -0.814 0.252 -2.333
H 0.890 0.113 -1.870
H 0.537 1.778 2.237
H -1.329 -0.078 0.089
Br -1.639 0.606 2.487
N -0.252 -2.830 -2.088
C -0.176 -1.692 -1.903
N -0.410 0.086 -0.287
C 0.575 0.502 0.540
C -0.117 -0.244 -1.660
O 1.726 0.677 0.189
C 0.230 0.767 1.992
SMILES: N#CCNC(=O)CBr

16
C5H6F2N2O
H 1.639 1.540 1.042
H -0.511 -0.448 1.452
C -0.628 -0.951 -1.050
C -1.400 -0.244 -2.135
C 1.019 0.995 1.751
H -0.766 0.291 -2.837
F -2.257 0.649 -1.569
N 0.171 0.118 0.982
C 0.302 0.029 -0.369
H 0.429 1.713 2.320
C 1.878 0.250 2.681
H -0.018 -1.725 -1.511
H -1.338 -1.416 -0.368
O 1.103 0.688 -1.002
N 2.528 -0.346 3.429
F -2.153 -1.143 -2.815
SMILES: N#CCNC(=O)CC(F)F

20
C7H10N2O
C 0.221 -1.261 -0.950
H 1.670 -1.178 -2.620
N 0.653 2.874 2.979
H -0.037 -0.145 1.112
H 0.222 0.664 -1.878
H -1.258 -0.230 -2.130
H -0.411 -2.023 -0.512
H 1.914 -1.834 0.396
C 1.379 -1.761 -1.759
H 1.498 -2.828 -1.870
C 1.625 -1.166 -0.401
C -1.161 0.807 -0.304
H 2.077 -0.185 -0.362
N -0.796 0.499 0.976
H -2.085 1.907 1.713
C -0.488 -0.010 -1.391
C -0.199 2.201 2.582
H -1.601 0.684 2.899
C -1.253 1.307 2.078
O -1.970 1.677 -0.559
SMILES: N#CCNC(=O)CC1CC1

15
C5H6N2O2
C -0.116 -0.182 2.388
H -0.193 -0.615 3.399
H -0.121 1.146 0.315
C 0.367 -1.149 1.345
O -0.405 0.980 2.212
H -0.236 -2.057 1.421
C 0.163 0.960 -1.803
N 0.193 0.536 -0.426
H 0.760 0.261 -2.385
H 0.593 1.955 -1.895
C -1.202 0.984 -2.354
C 0.419 -0.766 -0.124
O 0.683 -1.611 -0.958
N -2.279 1.021 -2.771
H 1.374 -1.462 1.636
SMILES: N#CCNC(=O)CC=O